**Heats of reaction (computed, isolated molecules, 298.15 K, ±0.8 kcal/mol)**

| reaction | type | reaction enthalpy (kcal/mol) | ΔG (kcal/mol) |
| --- | --- | --- | --- |
| C#Cc1cccc(C(C)C)n1 + chlorine, ClCl ⇌ C#Cc1cccc(C(C)(C)Cl)n1 + hydrogen chloride, Cl | chlorination of a saturated carbon | -30.9 | -29.6 |
| C#Cc1cccc(C(C)C)n1 + hydrogen, [H][H] ⇌ C=Cc1cccc(C(C)C)n1 | hydrogenation of the C#C bond to C=C | -44.0 | -35.0 |
| C#Cc1cccc(C(C)C)n1 + methane, C ⇌ C#Cc1cccc(CC)n1 + ethane, CC | exchange of groups with methane | 4.3 | 3.2 |
| C#Cc1cccc(C(C)C)n1 + chlorine, ClCl ⇌ C#Cc1nc(C(C)C)ccc1Cl + hydrogen chloride, Cl | chlorination of the aromatic ring | -27.6 | -27.0 |
| C#Cc1cccc(C(C)C)n1 + chlorine, ClCl ⇌ C#Cc1cccc(C(C)CCl)n1 + hydrogen chloride, Cl | chlorination of a saturated carbon | -29.3 | -28.6 |
| C#Cc1cccc(C(C)C)n1 + nitric acid, O[N+](=O)[O-] ⇌ C#Cc1nc(C(C)C)ccc1[N+](=O)[O-] + water, O | nitration of the aromatic ring with nitric acid | -24.2 | -22.8 |
| C#Cc1cccc(C(C)C)n1 + chlorine, ClCl ⇌ C#Cc1cc(Cl)cc(C(C)C)n1 + hydrogen chloride, Cl | chlorination of the aromatic ring | -29.2 | -28.7 |
| C=CC(=C)OC(F)(F)F + 1,3-butadiene, C=CC=C ⇌ C=C(OC(F)(F)F)C1CC=CCC1 | Diels-Alder reaction with 1,3-butadiene | -37.5 | -22.9 |
| C=CC(=C)OC(F)(F)F + bromine, BrBr ⇌ C=CC(Br)(CBr)OC(F)(F)F | addition of bromine to the C=C bond | -18.9 | -7.5 |
| C=CC(=C)OC(F)(F)F + water, O ⇌ C=C(CCO)OC(F)(F)F | addition of water to the C=C bond | -6.1 | 4.6 |
| C=CC(=C)OC(F)(F)F + hydrogen, [H][H] ⇌ C=C(CC)OC(F)(F)F | hydrogenation of the C=C bond | -28.5 | -20.1 |
| C=CC(=C)OC(F)(F)F + bromine, BrBr ⇌ C=C(OC(F)(F)F)C(Br)CBr | addition of bromine to the C=C bond | -24.4 | -12.9 |
| C=CC(=C)OC(F)(F)F + hydrogen bromide, Br ⇌ C=C(CCBr)OC(F)(F)F | addition of hydrogen bromide to the C=C bond | -14.3 | -3.5 |
| C=CC(=C)OC(F)(F)F + methane, C ⇌ ethylene, C=C + C=C(C)OC(F)(F)F | exchange of groups with methane | 6.3 | 5.0 |
| C=CC(=C)OC(F)(F)F + hydrogen bromide, Br ⇌ C=CC(C)(Br)OC(F)(F)F | addition of hydrogen bromide to the C=C bond | -11.8 | -0.8 |
| CCc1ccc(OC(C)=O)cc1Cl + water, O ⇌ acetic acid, CC(=O)O + CCc1ccc(O)cc1Cl | hydrolysis of the C(=O)-O bond | -2.2 | -3.4 |
| CCc1ccc(OC(C)=O)cc1Cl + chlorine, ClCl ⇌ CCc1cc(Cl)c(OC(C)=O)cc1Cl + hydrogen chloride, Cl | chlorination of the aromatic ring | -28.1 | -27.5 |
| CCc1ccc(OC(C)=O)cc1Cl + chlorine, ClCl ⇌ CCc1ccc(OC(C)=O)c(Cl)c1Cl + hydrogen chloride, Cl | chlorination of the aromatic ring | -26.4 | -25.6 |
| CCc1ccc(OC(C)=O)cc1Cl + methane, C ⇌ ethane, CC + CC(=O)Oc1ccc(C)c(Cl)c1 | exchange of groups with methane | 2.4 | 1.3 |
| CCc1ccc(OC(C)=O)cc1Cl + nitric acid, O[N+](=O)[O-] ⇌ CCc1cc([N+](=O)[O-])c(OC(C)=O)cc1Cl + water, O | nitration of the aromatic ring with nitric acid | -26.2 | -24.2 |
| CCc1ccc(OC(C)=O)cc1Cl + chlorine, ClCl ⇌ CCc1ccc(OC(=O)CCl)cc1Cl + hydrogen chloride, Cl | chlorination of a saturated carbon | -22.6 | -21.6 |
| CCc1ccc(OC(C)=O)cc1Cl + nitric acid, O[N+](=O)[O-] ⇌ CCc1ccc(OC(C)=O)c([N+](=O)[O-])c1Cl + water, O | nitration of the aromatic ring with nitric acid | -21.9 | -20.4 |
| CCc1ccc(OC(C)=O)cc1Cl + chlorine, ClCl ⇌ CC(=O)Oc1ccc(C(C)Cl)c(Cl)c1 + hydrogen chloride, Cl | chlorination of a saturated carbon | -29.1 | -28.2 |
| Nc1cccc2ccc(C=O)cc12 + methylamine, CN ⇌ CN=Cc1ccc2cccc(N)c2c1 + water, O | imine formation with methylamine | -5.0 | -3.8 |
| Nc1cccc2ccc(C=O)cc12 + hydroxylamine, NO ⇌ Nc1cccc2ccc(C=NO)cc12 + water, O | oxime formation | -12.3 | -11.0 |
| Nc1cccc2ccc(C=O)cc12 + hydrogen cyanide, C#N ⇌ N#CC(O)c1ccc2cccc(N)c2c1 | addition of hydrogen cyanide to the carbonyl group | -9.1 | 1.9 |
| Nc1cccc2ccc(C=O)cc12 + methanol, CO ⇌ COC(O)c1ccc2cccc(N)c2c1 | addition of methanol to the carbonyl group | -7.8 | 4.9 |
| Nc1cccc2ccc(C=O)cc12 + nitric acid, O[N+](=O)[O-] ⇌ Nc1cccc2c([N+](=O)[O-])cc(C=O)cc12 + water, O | nitration of the aromatic ring with nitric acid | -25.3 | -23.9 |
| Nc1cccc2ccc(C=O)cc12 + nitric acid, O[N+](=O)[O-] ⇌ Nc1c([N+](=O)[O-])ccc2ccc(C=O)cc12 + water, O | nitration of the aromatic ring with nitric acid | -32.0 | -30.6 |
| Nc1cccc2ccc(C=O)cc12 + water, O ⇌ Nc1cccc2ccc(C(O)O)cc12 | hydration of the carbonyl group | -2.9 | 8.3 |
| Nc1cccc2ccc(C=O)cc12 + hydrogen peroxide, OO ⇌ Nc1cccc2ccc(C(=O)O)cc12 + water, O | oxidation of the C(=O)-H group with hydrogen peroxide | -86.9 | -85.5 |